A distorted molecule, calculated positions (Å) and forces (eV/Å, ±0.009). Atoms in the order of the SMILES, hydrogens last

# COc1ccc(/C=C(/O)CC=O)cc1

Energy above the relaxed shape: 2.174 eV

C1: at (-0.704, -0.018, 4.350); force (3.750, 1.743, -0.354)
O2: at (-1.428, -0.730, 3.467); force (-0.848, -1.043, -3.360)
C3: at (-1.042, -0.676, 2.091); force (2.179, 2.229, 3.885)
C4: at (-1.789, -1.341, 1.238); force (-3.923, -3.439, -2.616)
C5: at (-1.406, -1.407, -0.133); force (-2.360, -1.183, 0.462)
C6: at (-0.333, -0.702, -0.609); force (0.428, 0.389, 1.663)
C7: at (-0.045, -0.791, -1.982); force (0.740, -0.208, -5.154)
C8: at (0.394, 0.215, -2.836); force (0.194, -2.153, 0.955)
O9: at (0.803, 0.004, -4.158); force (-1.531, -2.727, 0.281)
C10: at (0.733, 1.586, -2.395); force (-1.493, 0.553, -0.538)
C11: at (2.178, 1.735, -2.248); force (0.831, 1.776, 3.278)
O12: at (2.740, 2.198, -1.254); force (-0.924, -0.520, -0.751)
C13: at (0.476, 0.009, 0.310); force (-7.957, -4.027, 3.922)
C14: at (0.115, 0.045, 1.681); force (-2.092, -2.164, -3.037)
H15: at (0.359, -0.408, 4.501); force (-0.793, 0.423, -0.759)
H16: at (-0.606, 1.091, 4.085); force (-0.398, -1.328, 0.620)
H17: at (-1.079, -0.231, 5.286); force (-1.397, 0.286, 2.003)
H18: at (-2.770, -1.926, 1.593); force (2.490, 1.439, -0.741)
H19: at (-2.048, -2.026, -0.859); force (1.083, 1.078, 1.249)
H20: at (-0.282, -1.782, -2.545); force (0.384, 1.609, 1.191)
H21: at (0.544, -0.974, -4.410); force (0.824, 2.895, 0.786)
H22: at (0.395, 2.264, -3.195); force (0.213, -0.059, 0.066)
H23: at (0.195, 1.882, -1.497); force (0.174, -0.165, 0.090)
H24: at (2.787, 1.472, -3.031); force (1.324, -0.953, -2.344)
H25: at (1.248, 0.440, 0.039); force (7.318, 4.105, -2.622)
H26: at (0.694, 0.486, 2.381); force (1.787, 1.446, 1.827)